## Isomers of C11H12O5S, computed (isolated molecules, 298.15 K, machine-learned potential, ±3 kJ/mol)

isomer	ΔH relative to the lowest isomer listed (kJ/mol)
COC(=O)c1ccc(S(C)(=O)=O)cc1C(C)=O	16
CC(=O)COC(=O)c1cccc(S(C)(=O)=O)c1	3
CC(=O)c1cccc(C(=O)OCS(C)(=O)=O)c1	0